## Electron affinities of radicals, computed (isolated molecules, 298.15 K, ±0.02 eV)

radical: anion | electron affinity (eV)
CC[CH]C(=O)C=CC[N+](=O)[O-]: CC[CH-]C(=O)C=CC[N+](=O)[O-] | 2.435